## Electron affinities of radicals, computed (isolated molecules, 298.15 K, ±1.9 kJ/mol)

radical,anion,electron affinity (kJ/mol)
CO[CH]C(=O)CC#N,CO[CH-]C(=O)CC#N,193.5
COCC(=O)[CH]C#N,COCC(=O)[CH-]C#N,284.0
CO[CH]C(=O)CC(C)C,CO[CH-]C(=O)CC(C)C,146.7
COCC(=O)[CH]C(C)C,COCC(=O)[CH-]C(C)C,180.2
CO[CH]C(=O)CCN,CO[CH-]C(=O)CCN,148.6
COCC(=O)[CH]CN,COCC(=O)[CH-]CN,193.2
COCC(=O)CC[NH],COCC(=O)CC[NH-],128.2
CO[CH]C(=O)C[N+](=O)[O-],CO[CH-]C(=O)C[N+](=O)[O-],203.9
COOCC(=O)[CH]C=O,COOCC(=O)[CH-]C=O,289.4
CP(C)[CH]C(=O)CO,CP(C)[CH-]C(=O)CO,231.2
CP(C)CC(=O)[CH]O,CP(C)CC(=O)[CH-]O,159.1
CP(C)CC(=O)C[O],CP(C)CC(=O)C[O-],245.7